Calculated interaction energies (gas phase, molecules kept rigid in the shapes that they have in contact, zero with the same shapes far apart, from a machine-learned potential, ±0.4 kJ/mol)

methylamine, CN and chlorine, ClCl, N···Cl:

{"distance_angstrom": 2.06, "interaction_energy_kj_per_mol": -8.5}
{"distance_angstrom": 2.26, "interaction_energy_kj_per_mol": -27.3}
{"distance_angstrom": 2.46, "interaction_energy_kj_per_mol": -31.4}
{"distance_angstrom": 2.66, "interaction_energy_kj_per_mol": -29.2}
{"distance_angstrom": 2.86, "interaction_energy_kj_per_mol": -24.9}
{"distance_angstrom": 3.16, "interaction_energy_kj_per_mol": -18.3}
{"distance_angstrom": 3.46, "interaction_energy_kj_per_mol": -12.8}
{"distance_angstrom": 3.96, "interaction_energy_kj_per_mol": -7.0}
{"distance_angstrom": 4.46, "interaction_energy_kj_per_mol": -4.0}
{"distance_angstrom": 5.46, "interaction_energy_kj_per_mol": -1.4}
{"distance_angstrom": 6.46, "interaction_energy_kj_per_mol": -0.4}
{"distance_angstrom": 8.46, "interaction_energy_kj_per_mol": -0.1}

OB(O)[C@@H]1CS1 and benzonitrile, N#Cc1ccccc1, H···N:

{"distance_angstrom": 1.55, "interaction_energy_kj_per_mol": -7.0}
{"distance_angstrom": 1.75, "interaction_energy_kj_per_mol": -22.1}
{"distance_angstrom": 1.95, "interaction_energy_kj_per_mol": -25.3}
{"distance_angstrom": 2.15, "interaction_energy_kj_per_mol": -23.6}
{"distance_angstrom": 2.35, "interaction_energy_kj_per_mol": -20.3}
{"distance_angstrom": 2.65, "interaction_energy_kj_per_mol": -15.2}
{"distance_angstrom": 2.95, "interaction_energy_kj_per_mol": -11.1}
{"distance_angstrom": 3.45, "interaction_energy_kj_per_mol": -6.6}
{"distance_angstrom": 3.95, "interaction_energy_kj_per_mol": -4.1}
{"distance_angstrom": 4.95, "interaction_energy_kj_per_mol": -1.8}
{"distance_angstrom": 5.95, "interaction_energy_kj_per_mol": -0.9}
{"distance_angstrom": 7.95, "interaction_energy_kj_per_mol": -0.4}

C1CSCS1 and ammonia, N, S···N:

{"distance_angstrom": 3.21, "interaction_energy_kj_per_mol": -9.2}
{"distance_angstrom": 3.41, "interaction_energy_kj_per_mol": -15.7}
{"distance_angstrom": 3.61, "interaction_energy_kj_per_mol": -17.2}
{"distance_angstrom": 3.81, "interaction_energy_kj_per_mol": -16.3}
{"distance_angstrom": 4.01, "interaction_energy_kj_per_mol": -14.3}
{"distance_angstrom": 4.31, "interaction_energy_kj_per_mol": -11.1}
{"distance_angstrom": 4.61, "interaction_energy_kj_per_mol": -8.2}
{"distance_angstrom": 5.11, "interaction_energy_kj_per_mol": -4.9}
{"distance_angstrom": 5.61, "interaction_energy_kj_per_mol": -2.9}
{"distance_angstrom": 6.61, "interaction_energy_kj_per_mol": -1.1}
{"distance_angstrom": 7.61, "interaction_energy_kj_per_mol": -0.4}
{"distance_angstrom": 9.61, "interaction_energy_kj_per_mol": -0.1}